Computed geometry and vibrations (gas phase, Å, at the energy minimum)

**O=S(=O)(c1cnn[nH]1)c1ccnn1CO[C@H]1CCCS1, C10H13N5O3S2**

Vibrational wavenumbers, cm⁻¹: 32, 43, 51, 76, 80, 97, 106, 148, 155, 181, 190, 246, 266, 287, 323, 344, 346, 359, 402, 420, 481, 491, 527, 555, 576, 625, 664, 668, 678, 691, 700, 714, 753, 776, 824, 866, 877, 894, 908, 920, 936, 946, 986, 1001, 1030, 1041, 1050, 1056, 1068, 1100, 1109, 1135, 1147, 1156, 1187, 1198, 1216, 1224, 1237, 1273, 1282, 1292, 1310, 1324, 1337, 1352, 1365, 1383, 1402, 1402, 1424, 1440, 1465, 1475, 1487, 1491, 1498, 1507, 1543, 1567, 3049, 3055, 3068, 3069, 3089, 3106, 3116, 3136, 3187, 3262, 3283, 3293, 3497
Zero-point energy: 657.9 kJ/mol
Entropy at 298.15 K (vibrations below 60 cm^-1 counted as 60): 563.5 J/(mol K)
Rotational constants (GHz): 0.426, 0.304, 0.230

33
O=S(=O)(c1cnn[nH]1)c1ccnn1CO[C@H]1CCCS1 C10H13N5O3S2
C -0.67 2.54 -1.94
H 3.38 -1.53 -0.44
C -1.48 -1.69 -2.65
H 1.53 -1.01 3.38
N -0.80 2.02 0.20
H 1.78 -2.26 -0.22
S 1.73 0.15 -0.04
C -1.75 -0.93 -1.54
O -3.14 0.91 -2.61
N -0.64 -2.73 -0.94
C 2.71 -1.64 1.65
C 0.25 3.26 -1.17
H -0.86 2.58 -3.00
C 0.97 0.13 1.63
O -3.39 0.48 -0.16
H -1.12 -1.30 0.45
C -1.05 1.40 1.49
H 1.30 1.03 2.15
H -0.64 2.09 2.22
N -1.22 -1.62 -0.51
O -0.46 0.13 1.61
C 1.43 -1.16 2.31
N -0.80 -2.79 -2.24
S -2.59 0.58 -1.34
H 3.55 -1.01 1.94
H 0.64 -1.90 2.15
H -2.12 1.26 1.62
N 0.17 2.94 0.12
C 2.46 -1.50 0.15
C -1.32 1.74 -1.02
H -1.74 -1.52 -3.67
H 2.93 -2.67 1.92
H 0.96 4.00 -1.49

**CC/C=N/CNC(C)=O, C6H12N2O**

Vibrational wavenumbers, cm⁻¹: 35, 49, 54, 70, 162, 177, 190, 265, 291, 387, 406, 460, 519, 621, 642, 669, 757, 864, 914, 938, 999, 1006, 1058, 1084, 1104, 1123, 1128, 1157, 1274, 1292, 1308, 1387, 1395, 1405, 1416, 1426, 1474, 1479, 1494, 1496, 1499, 1509, 1546, 1722, 1752, 3020, 3035, 3041, 3053, 3056, 3058, 3114, 3130, 3135, 3138, 3156, 3655
Zero-point energy: 476.1 kJ/mol
Entropy at 298.15 K (vibrations below 60 cm^-1 counted as 60): 434.0 J/(mol K)
Rotational constants (GHz): 3.075, 0.775, 0.746

21
CC/C=N/CNC(C)=O C6H12N2O
N -1.93 -0.18 -0.26
H 2.80 0.87 1.99
C 0.92 0.66 1.07
C -1.34 0.21 0.99
O -1.07 1.59 -1.36
N 0.04 -0.25 1.08
H 2.33 -1.63 0.27
H -1.42 0.02 -3.44
H -1.91 -0.25 1.80
H -1.42 1.30 1.07
C 2.39 0.35 1.12
H 2.26 -1.60 2.03
C -2.19 -0.05 -2.68
H 3.79 -1.28 1.20
H 0.64 1.71 1.02
H -2.24 -1.13 -0.36
C -1.66 0.53 -1.39
H 2.85 0.83 0.25
C 2.72 -1.13 1.16
H -3.05 0.54 -3.00
H -2.51 -1.09 -2.57

**C#CCN(C(=O)O)C1CCC1, C8H11NO2**

Vibrational wavenumbers, cm⁻¹: 49, 64, 88, 102, 162, 188, 255, 292, 346, 386, 417, 475, 516, 549, 634, 645, 668, 675, 760, 785, 801, 889, 923, 932, 938, 962, 976, 1040, 1065, 1120, 1156, 1199, 1213, 1250, 1263, 1265, 1273, 1301, 1315, 1346, 1386, 1422, 1475, 1485, 1486, 1494, 1523, 1788, 2175, 3071, 3074, 3077, 3081, 3099, 3130, 3133, 3139, 3151, 3462, 3810
Zero-point energy: 477.0 kJ/mol
Entropy at 298.15 K (vibrations below 60 cm^-1 counted as 60): 433.2 J/(mol K)
Rotational constants (GHz): 1.348, 1.016, 0.691

22
C#CCN(C(=O)O)C1CCC1 C8H11NO2
H 0.09 -0.70 2.22
H 1.47 2.66 -1.01
C -0.44 -1.18 1.39
C 0.87 1.41 0.69
C 0.46 -2.19 -0.59
O 0.02 -3.28 -0.31
H 1.17 -2.79 -2.18
H 1.78 1.57 1.25
C 0.56 2.31 -0.52
H -0.53 -2.24 1.62
C -1.78 -0.60 1.27
H 0.14 0.96 -2.31
C -2.88 -0.10 1.18
O 1.14 -1.94 -1.73
H -0.11 3.16 -0.35
C -0.03 1.08 -1.24
N 0.36 -1.08 0.19
H 1.81 0.08 -0.72
H -1.09 0.96 -1.01
H -3.85 0.32 1.10
C 0.83 0.22 -0.29
H 0.02 1.40 1.37

**O=S(=O)(N[C@]12CCCCCC[C@@H]1OCOC2)c1ccccn1, C15H22N2O4S**

Vibrational wavenumbers, cm⁻¹: 27, 38, 61, 64, 110, 119, 157, 161, 178, 192, 204, 233, 252, 268, 275, 303, 314, 331, 361, 372, 391, 407, 427, 432, 469, 472, 510, 525, 532, 560, 573, 613, 622, 648, 688, 738, 752, 759, 786, 795, 804, 827, 882, 889, 911, 919, 950, 976, 984, 986, 995, 1010, 1017, 1018, 1046, 1058, 1062, 1083, 1099, 1107, 1109, 1134, 1138, 1153, 1163, 1170, 1175, 1183, 1194, 1216, 1220, 1244, 1280, 1284, 1286, 1289, 1299, 1317, 1325, 1336, 1357, 1372, 1379, 1380, 1387, 1395, 1400, 1402, 1416, 1425, 1437, 1463, 1466, 1490, 1490, 1492, 1498, 1500, 1504, 1509, 1520, 1528, 1618, 1629, 2953, 2995, 3012, 3016, 3020, 3035, 3042, 3050, 3064, 3067, 3071, 3081, 3087, 3099, 3119, 3124, 3148, 3180, 3196, 3213, 3222, 3506
Zero-point energy: 976.2 kJ/mol
Entropy at 298.15 K (vibrations below 60 cm^-1 counted as 60): 586.3 J/(mol K)
Rotational constants (GHz): 0.526, 0.194, 0.176

44
O=S(=O)(N[C@]12CCCCCC[C@@H]1OCOC2)c1ccccn1 C15H22N2O4S
H 0.49 2.01 -1.29
H -0.80 -2.57 -3.57
H -0.89 -0.88 -3.18
C 1.05 0.62 0.75
H 2.52 -0.11 -4.24
H -1.60 -0.67 0.41
H -1.26 0.99 6.02
H 0.80 1.65 1.00
O -1.39 2.64 0.06
C -0.30 -1.78 -3.01
N -2.10 0.23 2.86
C -0.35 -2.19 -1.54
C 1.11 -1.58 -3.58
O 0.32 -2.03 0.69
H -0.96 3.37 2.44
H -0.62 3.15 4.93
H 0.01 -3.21 -1.45
H 1.55 -1.45 -0.85
H -1.38 -2.19 -1.20
H 1.15 -2.01 -4.59
C 0.46 0.98 -1.64
C 0.17 0.12 -0.40
C 0.49 -1.38 -0.57
C -1.39 1.14 4.96
H 2.22 -1.59 1.33
H -2.20 -0.83 4.62
H 2.49 0.17 -1.77
S -2.04 1.46 0.55
C 1.57 -0.13 -3.70
C -1.91 0.12 4.18
C -1.75 1.38 2.31
C 1.18 -1.49 1.66
H -0.39 0.92 -2.31
C -1.22 2.47 2.98
O -3.43 1.25 0.35
H 1.01 -2.04 2.58
H 1.84 -2.15 -3.00
C -1.03 2.33 4.35
N -1.27 0.16 -0.07
O 0.90 -0.15 1.93
H 2.22 1.62 -2.68
C 1.76 0.67 -2.41
H 0.85 0.41 -4.33
H 2.10 0.60 0.42